Enthalpies of isomers of C9H12N4O2, computed (gas phase, 298.15 K, ±0.2 kcal/mol)

isomer	enthalpy above the lowest of these (kcal/mol)
O=C(O[C@H]1NC[C@H]2CC[C@@H]21)n1cncn1	24.6
O=C(O[C@H]1NC[C@H]2CC[C@H]21)n1cncn1	3.0
O=C(O[C@H]1NC[C@@H]2CC[C@@H]21)n1cncn1	0.0